Conformers, computed (isolated molecules, atoms numbered as in the SMILES, hydrogens last, from a machine-learned potential, ±0.4 kJ/mol)

N#CCC/C(O)=C\N

conformer: shape | energy above the lowest (kJ/mol)
1: C2-C3-C4-C5 -64°; C3-C4-C5-O6 -78°; C4-C5-O6-H13 175°; C5-C7-N8-H15 -79° | 0.0
2: C2-C3-C4-C5 -69°; C3-C4-C5-O6 -74°; C4-C5-O6-H13 -58°; C5-C7-N8-H15 -50° | 8.2
3: C2-C3-C4-C5 178°; C3-C4-C5-O6 -70°; C4-C5-O6-H13 174°; C5-C7-N8-H15 139° | 8.3
4: C2-C3-C4-C5 -71°; C3-C4-C5-O6 -75°; C4-C5-O6-H13 172°; C5-C7-N8-H15 -9° | 8.8
5: C2-C3-C4-C5 177°; C3-C4-C5-O6 -71°; C4-C5-O6-H13 -59°; C5-C7-N8-H15 22° | 12.1

C=CCC(=O)/C=C(/O)c1ccc(F)cc1

1: C1-C2-C3-C4 -114°; C2-C3-C4-O5 -100°; C3-C4-C6-C7 176°; C6-C7-O8-H22 -171°; C6-C7-C9-C10 -131° | 0.0
2: C1-C2-C3-C4 -130°; C2-C3-C4-O5 -8°; C3-C4-C6-C7 172°; C6-C7-O8-H22 -170°; C6-C7-C9-C10 53° | 0.0
3: C1-C2-C3-C4 -118°; C2-C3-C4-O5 -105°; C3-C4-C6-C7 -173°; C6-C7-O8-H22 171°; C6-C7-C9-C10 -53° | 0.1
4: C1-C2-C3-C4 129°; C2-C3-C4-O5 7°; C3-C4-C6-C7 170°; C6-C7-O8-H22 -170°; C6-C7-C9-C10 52° | 0.3

C=CCC(=O)/C=C(\O)c1ccc(F)cc1

1: C1-C2-C3-C4 119°; C2-C3-C4-O5 109°; C3-C4-C6-C7 180°; C6-C7-O8-H22 0°; C6-C7-C9-C10 -18°; hydrogen bond O8-H···O5 1.62 Å | 0.0
2: C1-C2-C3-C4 -119°; C2-C3-C4-O5 -91°; C3-C4-C6-C7 -179°; C6-C7-O8-H22 0°; C6-C7-C9-C10 16°; hydrogen bond O8-H···O5 1.62 Å | 0.2
3: C1-C2-C3-C4 -123°; C2-C3-C4-O5 -72°; C3-C4-C6-C7 -178°; C6-C7-O8-H22 0°; C6-C7-C9-C10 -16°; hydrogen bond O8-H···O5 1.60 Å | 0.5
4: C1-C2-C3-C4 -124°; C2-C3-C4-O5 -66°; C3-C4-C6-C7 -179°; C6-C7-O8-H22 0°; C6-C7-C9-C10 -163°; hydrogen bond O8-H···O5 1.60 Å | 0.7
5: C1-C2-C3-C4 -129°; C2-C3-C4-O5 -36°; C3-C4-C6-C7 178°; C6-C7-O8-H22 0°; C6-C7-C9-C10 -18°; hydrogen bond O8-H···O5 1.61 Å | 1.1

NC(=O)CC(=O)CC(=O)OO

1: H12-N1-C2-O3 180°; N1-C2-C4-C5 -141°; C2-C4-C5-O6 130°; C4-C5-C7-C8 -37°; C5-C7-C8-O9 -24°; hydrogen bond O11-H···O9 1.85 Å | 0.0
2: H12-N1-C2-O3 2°; N1-C2-C4-C5 119°; C2-C4-C5-O6 -107°; C4-C5-C7-C8 73°; C5-C7-C8-O9 -39°; hydrogen bond O11-H···O9 1.85 Å | 0.3
3: H12-N1-C2-O3 165°; N1-C2-C4-C5 122°; C2-C4-C5-O6 -156°; C4-C5-C7-C8 -75°; C5-C7-C8-O9 -5°; hydrogen bond O11-H···O9 1.85 Å | 2.8
4: H12-N1-C2-O3 174°; N1-C2-C4-C5 175°; C2-C4-C5-O6 98°; C4-C5-C7-C8 34°; C5-C7-C8-O9 -91°; hydrogen bond O11-H···O3 1.83 Å | 7.6